Calculated torsional energies (isolated molecules, the rest relaxed at each angle, atoms numbered as in the SMILES, hydrogens last, ±0.4 kJ/mol):

FC(F)(F)c1ccc([C@@H]2CSCS2)cc1:

C7-C8-C9-C10 angle (degrees): torsional energy (kJ/mol)
- 0: 5
- 30: 4
- 60: 0
- 90: 1
- 120: 8
- 150: 8
- 180: 5
- 210: 4
- 240: 0
- 270: 1
- 300: 8
- 330: 7

O=S1(=O)CCC=C1c1ccco1:

C6-C7-C8-C9 angle (degrees): torsional energy (kJ/mol)
- 0: 14
- 30: 14
- 60: 18
- 90: 21
- 120: 14
- 150: 3
- 180: 0
- 210: 3
- 240: 14
- 270: 21
- 300: 18
- 330: 14

O[C@@H]([SiH3])S:

H5-O1-C2-Si3 angle (degrees): torsional energy (kJ/mol)
- 0: 15
- 30: 14
- 60: 13
- 90: 14
- 120: 12
- 150: 6
- 180: 0
- 210: 1
- 240: 6
- 270: 7
- 300: 7
- 330: 11

CS(=O)(=O)C1CCC1:

C1-S2-C5-C6 angle (degrees): torsional energy (kJ/mol)
- 0: 17
- 30: 10
- 60: 0
- 90: 3
- 120: 11
- 150: 3
- 180: 0
- 210: 3
- 240: 11
- 270: 3
- 300: 0
- 330: 10